Deprotonation enthalpies, calculated (isolated molecules, 298.15 K, machine-learned potential, ±0.5 kcal/mol)

O=C(O)CNc1cccc(C(F)(F)F)c1

{"ion_formed": "O=C([O-])CNc1cccc(C(F)(F)F)c1", "atom": "O", "deprotonation_enthalpy_kcal_per_mol": 328.4}
{"ion_formed": "O=C(O)C[N-]c1cccc(C(F)(F)F)c1", "atom": "N", "deprotonation_enthalpy_kcal_per_mol": 336.7}
{"ion_formed": "O=C(O)[CH-]Nc1cccc(C(F)(F)F)c1", "atom": "C", "deprotonation_enthalpy_kcal_per_mol": 352.9}

OC1CCOC1

{"ion_formed": "[O-]C1CCOC1", "atom": "O", "deprotonation_enthalpy_kcal_per_mol": 370.7}